**Conformers of OCc1cc(C(F)(F)F)no1, computed (gas phase, atoms numbered as in the SMILES, hydrogens last, machine-learned potential, ±0.4 kJ/mol)**

| conformer | shape | relative energy (kJ/mol) |
| --- | --- | --- |
| 1 | H12-O1-C2-C3 -71°; O1-C2-C3-C4 -13°; C4-C5-C6-F7 -73° | 0.0 |
| 2 | H12-O1-C2-C3 71°; O1-C2-C3-C4 13°; C4-C5-C6-F7 9° | 1.4 |
| 3 | H12-O1-C2-C3 -180°; O1-C2-C3-C4 0°; C4-C5-C6-F7 0° | 2.6 |

15
OCc1cc(C(F)(F)F)no1 conformer 1, 0.0 kJ/mol
O 1.73 1.68 -1.76
C 0.33 1.48 -1.84
C -0.16 0.58 -0.76
C 0.48 -0.24 0.12
C -0.60 -0.79 0.86
C -0.51 -1.80 1.96
F -0.20 -3.00 1.48
F -1.64 -1.90 2.64
F 0.46 -1.46 2.81
N -1.77 -0.35 0.47
O -1.49 0.53 -0.57
H 1.91 2.23 -0.99
H 0.14 1.02 -2.81
H -0.22 2.42 -1.81
H 1.53 -0.42 0.22

15
OCc1cc(C(F)(F)F)no1 conformer 2, 1.4 kJ/mol
O 0.49 -2.95 0.08
C 1.32 -1.92 0.55
C 0.72 -0.57 0.31
C -0.52 -0.17 -0.06
C -0.39 1.24 -0.09
C -1.44 2.25 -0.44
F -2.63 1.65 -0.56
F -1.18 2.85 -1.60
F -1.56 3.20 0.49
N 0.81 1.65 0.23
O 1.52 0.49 0.48
H 0.50 -2.93 -0.88
H 1.43 -2.07 1.63
H 2.32 -1.95 0.11
H -1.39 -0.77 -0.26

15
OCc1cc(C(F)(F)F)no1 conformer 3, 2.6 kJ/mol
O -1.53 -0.49 2.34
C -0.81 0.69 2.07
C -0.17 0.51 0.74
C -0.17 -0.51 -0.15
C 0.66 -0.02 -1.19
C 1.03 -0.70 -2.47
F 0.47 -1.91 -2.52
F 2.35 -0.86 -2.58
F 0.62 -0.01 -3.53
N 1.11 1.18 -0.95
O 0.59 1.52 0.29
H -1.96 -0.39 3.19
H -0.04 0.88 2.82
H -1.47 1.57 2.03
H -0.67 -1.46 -0.08